Computed geometry (gas phase, Å, at the energy minimum):

21
C9H10OS
C 0.560 -0.560 -0.554
H -0.141 -3.957 1.172
C -1.561 2.975 0.529
C -0.858 -2.487 -0.219
H -1.358 2.713 1.565
H -1.317 -0.860 -1.544
C 1.468 -1.085 0.364
S 1.373 2.743 0.696
C 0.379 1.890 -0.274
C -0.605 -1.267 -0.838
H 1.929 -2.703 1.692
H 0.275 0.866 -2.130
H 2.369 -0.531 0.596
C 1.217 -2.303 0.984
O -0.942 2.028 -0.344
H 1.888 0.908 -1.388
C 0.053 -3.008 0.693
H -2.621 2.913 0.310
H -1.763 -3.030 -0.451
H -1.176 3.973 0.333
C 0.827 0.783 -1.194
SMILES: COC(=S)Cc1ccccc1